Tautomeric equilibria (computed, gas phase, 298.15 K, ±0.02 eV)

{"tautomer_a": "C=CC(N)C(=O)NCC(F)(F)F", "tautomer_b": "C=CC(N)C(O)=NCC(F)(F)F", "delta_h_a_to_b_ev": 0.525, "delta_g_a_to_b_ev": 0.531}
{"tautomer_a": "C=CC(N)C(=O)NCC(F)(F)F", "tautomer_b": "C=CC(=N)C(O)NCC(F)(F)F", "delta_h_a_to_b_ev": 0.816, "delta_g_a_to_b_ev": 0.836}
{"tautomer_a": "C=CC(N)C(=O)NCC(F)(F)F", "tautomer_b": "C=CC(N)=C(O)NCC(F)(F)F", "delta_h_a_to_b_ev": 0.700, "delta_g_a_to_b_ev": 0.717}
{"tautomer_a": "CC(=O)NC(=O)CCC=O", "tautomer_b": "CC(=O)NC(O)=CC=CO", "delta_h_a_to_b_ev": 0.938, "delta_g_a_to_b_ev": 0.909}
{"tautomer_a": "CC(=O)NC(=O)CCC=O", "tautomer_b": "C=C(O)NC(O)=CCC=O", "delta_h_a_to_b_ev": 1.827, "delta_g_a_to_b_ev": 1.841}
{"tautomer_a": "CC(=O)NC(=O)CCC=O", "tautomer_b": "C=C(O)N=C(O)CC=CO", "delta_h_a_to_b_ev": 1.585, "delta_g_a_to_b_ev": 1.634}
{"tautomer_a": "CC(=O)NC(=O)CCC=O", "tautomer_b": "C=C(O)NC(=O)CC=CO", "delta_h_a_to_b_ev": 1.038, "delta_g_a_to_b_ev": 1.088}
{"tautomer_a": "CC(=O)SCC(N)=O", "tautomer_b": "C=C(O)SCC(N)=O", "delta_h_a_to_b_ev": 0.813, "delta_g_a_to_b_ev": 0.847}
{"tautomer_a": "CC(=O)SCC(N)=O", "tautomer_b": "C=C(O)SCC(=N)O", "delta_h_a_to_b_ev": 1.445, "delta_g_a_to_b_ev": 1.493}
{"tautomer_a": "CC(=O)SCC(N)=O", "tautomer_b": "CC(=O)SC=C(N)O", "delta_h_a_to_b_ev": 0.945, "delta_g_a_to_b_ev": 0.918}
{"tautomer_a": "CC(=O)SCC(N)=O", "tautomer_b": "CC(=O)SCC(=N)O", "delta_h_a_to_b_ev": 0.546, "delta_g_a_to_b_ev": 0.569}